Enthalpies of homolysis, computed (isolated molecules, 298.15 K, ±2 kJ/mol):

O=C(C=CCCc1ccccc1)CS

bond: radicals formed | enthalpy of homolysis (kJ/mol)
C-C: O=[C]CS + [CH]=CCCc1ccccc1 | 407
C-C: [CH]=CC(=O)CS + [CH2]Cc1ccccc1 | 428
C-C: [CH2]C=CC(=O)CS + benzyl radical, [CH2]c1ccccc1 | 253
C-C: [CH2]CC=CC(=O)CS + phenyl radical, [c]1ccccc1 | 434
C-C: O=[C]C=CCCc1ccccc1 + [CH2]S | 320
C-S: [CH2]C(=O)C=CCCc1ccccc1 + sulfanyl radical, [SH] | 289
C-H: O=C([C]=CCCc1ccccc1)CS + hydrogen atom, [H] | 445
C-H: O=C(C=[C]CCc1ccccc1)CS + hydrogen atom, [H] | 447
C-H: O=C(C=C[CH]Cc1ccccc1)CS + hydrogen atom, [H] | 348
C-H: O=C(C=CC[CH]c1ccccc1)CS + hydrogen atom, [H] | 368
C-H: O=C(C=CCCc1[c]cccc1)CS + hydrogen atom, [H] | 468
C-H: O=C(C=CCCc1c[c]ccc1)CS + hydrogen atom, [H] | 470
C-H: O=C(C=CCCc1cc[c]cc1)CS + hydrogen atom, [H] | 470
C-H: O=C([CH]S)C=CCCc1ccccc1 + hydrogen atom, [H] | 342
S-H: O=C(C=CCCc1ccccc1)C[S] + hydrogen atom, [H] | 364

O=C(C=CCCl)CC1CC1

C-C: O=[C]CC1CC1 + [CH]=CCCl | 403
C-C: [CH]=CC(=O)CC1CC1 + [CH2]Cl | 413
C-Cl: [CH2]C=CC(=O)CC1CC1 + chlorine atom, [Cl] | 277
C-C: O=[C]C=CCCl + [CH2]C1CC1 | 339
C-C: [CH2]C(=O)C=CCCl + [CH]1CC1 | 385
C-H: O=C([C]=CCCl)CC1CC1 + hydrogen atom, [H] | 460
C-H: O=C(C=[C]CCl)CC1CC1 + hydrogen atom, [H] | 451
C-H: O=C(C=C[CH]Cl)CC1CC1 + hydrogen atom, [H] | 338
C-H: O=C([CH]C1CC1)C=CCCl + hydrogen atom, [H] | 363
C-H: O=C(C=CCCl)C[C]1CC1 + hydrogen atom, [H] | 447
C-H: O=C(C=CCCl)CC1[CH]C1 + hydrogen atom, [H] | 455

O=C(C=CCF)CC(F)(F)F

C-C: O=[C]CC(F)(F)F + [CH]=CCF | 407
C-C: [CH]=CC(=O)CC(F)(F)F + [CH2]F | 429
C-F: [CH2]C=CC(=O)CC(F)(F)F + fluorine atom, [F] | 392
C-C: O=[C]C=CCF + [CH2]C(F)(F)F | 348
C-C: [CH2]C(=O)C=CCF + F[C](F)F | 381
C-F: O=C(C=CCF)C[C](F)F + fluorine atom, [F] | 529
C-H: O=C([C]=CCF)CC(F)(F)F + hydrogen atom, [H] | 470
C-H: O=C(C=[C]CF)CC(F)(F)F + hydrogen atom, [H] | 461
C-H: O=C(C=C[CH]F)CC(F)(F)F + hydrogen atom, [H] | 337
C-H: O=C([CH]C(F)(F)F)C=CCF + hydrogen atom, [H] | 409

O=C(C=CCF)C[N+](=O)[O-]

C-C: O=[C]C[N+](=O)[O-] + [CH]=CCF | 411
C-C: [CH]=CC(=O)C[N+](=O)[O-] + [CH2]F | 428
C-F: [CH2]C=CC(=O)C[N+](=O)[O-] + fluorine atom, [F] | 389
C-C: O=[C]C=CCF + [CH2][N+](=O)[O-] | 333
C-H: O=C([C]=CCF)C[N+](=O)[O-] + hydrogen atom, [H] | 459
C-H: O=C(C=[C]CF)C[N+](=O)[O-] + hydrogen atom, [H] | 461
C-H: O=C(C=C[CH]F)C[N+](=O)[O-] + hydrogen atom, [H] | 335
C-H: O=C([CH][N+](=O)[O-])C=CCF + hydrogen atom, [H] | 404
C-N: [CH2]C(=O)C=CCF + O=[N+][O-] | 210